Enthalpies of homolysis (computed, gas phase, 298.15 K, machine-learned potential, ±0.6 kcal/mol):

CC(C)(C)C=CC(=O)COC(F)(F)F:

| bond | radicals formed | enthalpy of homolysis (kcal/mol) |
| --- | --- | --- |
| C-C | [CH3] + C[C](C)C=CC(=O)COC(F)(F)F | 68.2 |
| C-C | CC(C)(C)C=C[C]=O + [CH2]OC(F)(F)F | 80.9 |
| C-O | [CH2]C(=O)C=CC(C)(C)C + [O]C(F)(F)F | 89.7 |
| C-H | CC(C)(C)C=CC(=O)[CH]OC(F)(F)F + [H] | 89.7 |
| C-C | [CH]=CC(C)(C)C + O=[C]COC(F)(F)F | 98.4 |
| C-C | C[C](C)C + [CH]=CC(=O)COC(F)(F)F | 100.0 |
| C-H | [CH2]C(C)(C)C=CC(=O)COC(F)(F)F + [H] | 102.2 |
| C-O | CC(C)(C)C=CC(=O)C[O] + F[C](F)F | 102.6 |
| C-H | CC(C)(C)C=[C]C(=O)COC(F)(F)F + [H] | 107.4 |
| C-H | CC(C)(C)[C]=CC(=O)COC(F)(F)F + [H] | 108.0 |
| C-F | CC(C)(C)C=CC(=O)CO[C](F)F + [F] | 128.0 |

CC(C)(C)C=CC(=O)C[N+](=O)[O-]:

| bond | radicals formed | enthalpy of homolysis (kcal/mol) |
| --- | --- | --- |
| C-N | [CH2]C(=O)C=CC(C)(C)C + O=[N+][O-] | 51.6 |
| C-C | [CH3] + C[C](C)C=CC(=O)C[N+](=O)[O-] | 68.2 |
| C-C | CC(C)(C)C=C[C]=O + [CH2][N+](=O)[O-] | 79.8 |
| C-H | CC(C)(C)C=CC(=O)[CH][N+](=O)[O-] + [H] | 95.9 |
| C-C | [CH]=CC(C)(C)C + O=[C]C[N+](=O)[O-] | 98.8 |
| C-C | C[C](C)C + [CH]=CC(=O)C[N+](=O)[O-] | 99.7 |
| C-H | [CH2]C(C)(C)C=CC(=O)C[N+](=O)[O-] + [H] | 102.4 |
| C-H | CC(C)(C)C=[C]C(=O)C[N+](=O)[O-] + [H] | 106.4 |
| C-H | CC(C)(C)[C]=CC(=O)C[N+](=O)[O-] + [H] | 106.9 |